Computed geometry of O=C(O[C@@H]1CNCN[C@]2(C(F)F)CSC[C@@H]12)c1ccccc1, C15H18F2N2O2S (isolated molecules, Å, at the energy minimum):

Rotational constants (GHz): 0.521, 0.143, 0.131

40
O=C(O[C@@H]1CNCN[C@]2(C(F)F)CSC[C@@H]12)c1ccccc1
C -1.230 2.455 -0.550
C 3.355 -4.185 2.283
O -1.063 -2.112 1.132
H 1.135 1.136 -2.462
S -1.228 2.765 2.141
H -1.727 4.358 0.411
C 2.549 -2.395 0.887
C -0.488 1.230 0.026
C -1.017 3.539 0.518
C -2.737 2.222 -0.663
O 0.439 -0.943 -0.081
C 1.243 -2.678 1.287
N -0.607 2.954 -1.766
H 0.121 -1.094 -2.405
F -3.022 1.164 -1.475
C 0.996 -3.715 2.185
H -3.218 2.049 0.299
C -0.616 -0.131 -0.662
H 2.733 -1.591 0.191
H -0.132 2.759 -3.741
F -3.319 3.312 -1.234
H -0.007 3.926 0.401
C -0.430 -0.179 -2.186
H -0.091 0.638 2.082
H 1.859 -5.272 3.377
C 2.051 -4.468 2.682
H -1.009 3.855 -1.997
H 0.566 1.516 -0.023
H -1.779 0.478 1.613
C 0.075 -1.904 0.789
C 3.602 -3.150 1.388
H -1.560 1.812 -3.317
C -0.888 1.094 1.502
H 4.176 -4.771 2.671
C -0.570 2.122 -2.972
H -1.413 -0.282 -2.644
H -0.024 -3.914 2.480
N 0.222 0.931 -2.845
H -1.562 -0.601 -0.402
H 4.615 -2.931 1.080